Proton affinities, computed (gas phase, 298.15 K, from a machine-learned potential, ±2 kJ/mol):

O=[N+]([O-])C1CCCC(c2ccccc2)O1:

ion formed: atom; proton affinity (kJ/mol)
O=[N+]([O-])C1CCCC(c2ccccc2)[OH+]1: O; 809

O=[N+]([O-])C1CCCCO1:

O=[N+]([O-])C1CCCC[OH+]1: O; 775

OC1CCCC(C(F)(F)F)O1:

OC1CCCC(C(F)(F)F)[OH+]1: O; 789

OC1CCCC(F)O1:

[OH2+]C1CCCC(F)O1: O; 806
OC1CCCC(F)[OH+]1: O; 806